**Enthalpies of isomers of C7H10FNO (computed, isolated molecules, 298.15 K, ±1.9 kJ/mol)**

isomer: relative enthalpy (kJ/mol)
C#C[C@@H](CC)C(=O)NCF: 134
NC(=O)C1=CCC[C@@H]1CF: 0